# Tautomeric equilibria (computed, isolated molecules, 298.15 K, ±1.7 kJ/mol)

tautomer A: tautomer B, ΔH (A to B) (kJ/mol), ΔG (A to B) (kJ/mol), B at equilibrium (%)
COCC1=C(O)CCC1: COCC1CCCC1=O, -36, -36, >99
COCC1CCC=C1O: COCC1CCCC1=O, -39, -42, >99